## Isomers of C9H16N2 (computed, isolated molecules, 298.15 K, ±0.5 kcal/mol)

isomer	ΔH relative to the lowest isomer listed (kcal/mol)
CN[C@@]1(C#N)C[C@H](C)C[C@@H]1C	16.9
CCn1cc(C(C)(C)C)cn1	18.5
CCC(C)(C)Cc1cc[nH]n1	16.3
CCc1c[nH]c(C(C)(C)C)n1	0.7
C1C[C@@H]2CN[C@H]3CNC[C@@]23C1	18.2
C#C[C@@H]1CN[C@@H](CN)[C@H](C)C1	51.6
CCc1nc(C(C)(C)C)c[nH]1	0.0
C1CC23CCN[C@@H]2CC[C@H]3N1	16.8
CCc1cn(C(C)(C)C)cn1	5.9
CCCC(C)(C)c1cn[nH]c1	18.8
C1CN[C@@H]2CN[C@H]3CC[C@]32C1	33.3
CC(C)c1c[nH]c(C(C)C)n1	1.2